# Calculated effects of one substituent (isolated molecules, 298.15 K, machine-learned potential, ±0.03 eV)

## Deprotonation enthalpy

| substituent | molecule | product | deprotonation enthalpy (eV) |
| --- | --- | --- | --- |
| acetoxy | CC#CN(OC(C)=O)C(=O)O | CC#CN(OC(C)=O)C(=O)[O-] | 14.120 |
| cyanomethyl | CC#CN(CC#N)C(=O)O | CC#CN(CC#N)C(=O)[O-] | 14.173 |
| acetyl | CC#CN(C(C)=O)C(=O)O | CC#CN(C(C)=O)C(=O)[O-] | 14.324 |
| 2-furyl | CC#CN(C(=O)O)c1ccco1 | CC#CN(C(=O)[O-])c1ccco1 | 14.265 |
| H | CC#CNC(=O)O | CC#CNC(=O)[O-] | 14.650 |
| 4-cyanophenyl | CC#CN(C(=O)O)c1ccc(C#N)cc1 | CC#CN(C(=O)[O-])c1ccc(C#N)cc1 | 13.911 |

## Hydrolysis of the C(=O)-N bond with O

| substituent | molecule | product | reaction enthalpy (eV) |
| --- | --- | --- | --- |
| ethyl | CCCNC(=O)c1cccc(C2CC2)c1 | CCCN + O=C(O)c1cccc(C2CC2)c1 | 0.258 |
| cyano | N#CCNC(=O)c1cccc(C2CC2)c1 | N#CCN + O=C(O)c1cccc(C2CC2)c1 | 0.100 |
| methoxy | COCNC(=O)c1cccc(C2CC2)c1 | COCN + O=C(O)c1cccc(C2CC2)c1 | 0.152 |
| mercapto | O=C(NCS)c1cccc(C2CC2)c1 | NCS + O=C(O)c1cccc(C2CC2)c1 | 0.202 |
| vinyl | C=CCNC(=O)c1cccc(C2CC2)c1 | C=CCN + O=C(O)c1cccc(C2CC2)c1 | 0.220 |
| amino | NCNC(=O)c1cccc(C2CC2)c1 | NCN + O=C(O)c1cccc(C2CC2)c1 | 0.236 |
| hydroxymethyl | O=C(NCCO)c1cccc(C2CC2)c1 | NCCO + O=C(O)c1cccc(C2CC2)c1 | 0.214 |
| bromo | O=C(NCBr)c1cccc(C2CC2)c1 | NCBr + O=C(O)c1cccc(C2CC2)c1 | 0.038 |